Computed reaction energies (isolated molecules, 298.15 K, from a machine-learned potential, ±4 kJ/mol)

reaction: heat of reaction (kJ/mol)
C=Cc1cccc(C(=O)CO)c1 + [H][H] = CCc1cccc(C(=O)CO)c1: -119
Oc1ccc2ccc(-c3ccccc3)cc2n1 + O[N+](=O)[O-] = O=[N+]([O-])c1ccc(-c2ccc3ccc(O)nc3c2)cc1 + O: -128